# Bond strengths (computed, isolated molecules, 298.15 K, some bonds left out, from a machine-learned potential, ±0.6 kcal/mol)

## Cc1ncoc1N(C)C

| bond | radicals formed | bond dissociation enthalpy (kcal/mol) |
| --- | --- | --- |
| C-C | methyl radical, [CH3] + CN(C)c1[c]nco1 | 109.1 |
| C-N | Cc1[c]ocn1 + C[N]C | 102.5 |
| C-H | [CH2]c1ncoc1N(C)C + hydrogen atom, [H] | 88.6 |
| C-H | Cc1n[c]oc1N(C)C + hydrogen atom, [H] | 117.1 |
| C-H | [CH2]N(C)c1ocnc1C + hydrogen atom, [H] | 91.8 |

## Cc1ncoc1Sc1cnc(OC(F)(F)F)o1

| bond | radicals formed | bond dissociation enthalpy (kcal/mol) |
| --- | --- | --- |
| C-C | methyl radical, [CH3] + FC(F)(F)Oc1ncc(Sc2[c]nco2)o1 | 113.9 |
| C-S | Cc1[c]ocn1 + FC(F)(F)Oc1ncc([S])o1 | 82.1 |
| C-S | Cc1ncoc1[S] + FC(F)(F)Oc1nc[c]o1 | 82.0 |
| C-O | Cc1ncoc1Sc1cn[c]o1 + [O]C(F)(F)F | 114.6 |
| C-O | Cc1ncoc1Sc1cnc([O])o1 + F[C](F)F | 64.2 |
| C-F | Cc1ncoc1Sc1cnc(O[C](F)F)o1 + fluorine atom, [F] | 127.4 |
| C-H | [CH2]c1ncoc1Sc1cnc(OC(F)(F)F)o1 + hydrogen atom, [H] | 91.2 |
| C-H | Cc1n[c]oc1Sc1cnc(OC(F)(F)F)o1 + hydrogen atom, [H] | 118.1 |
| C-H | Cc1ncoc1Sc1[c]nc(OC(F)(F)F)o1 + hydrogen atom, [H] | 120.4 |